## Conformers (calculated, isolated molecules, atoms numbered as in the SMILES, hydrogens last, from a machine-learned potential, ±0.4 kJ/mol)

### N#Cc1ccc(C/N=C/C(=O)O)cc1

| conformer | shape | ΔE (kJ/mol) |
| --- | --- | --- |
| 1 | C5-C6-C7-N8 -121°; C6-C7-N8-C9 124°; N8-C9-C10-O11 -179°; C9-C10-O12-H20 0°; hydrogen bond O12-H···N8 2.06 Å | 0.00 |
| 2 | C5-C6-C7-N8 109°; C6-C7-N8-C9 -121°; N8-C9-C10-O11 179°; C9-C10-O12-H20 0°; hydrogen bond O12-H···N8 2.06 Å | 0.01 |
| 3 | C5-C6-C7-N8 90°; C6-C7-N8-C9 -118°; N8-C9-C10-O11 179°; C9-C10-O12-H20 0°; hydrogen bond O12-H···N8 2.06 Å | 0.28 |
| 4 | C5-C6-C7-N8 30°; C6-C7-N8-C9 130°; N8-C9-C10-O11 -179°; C9-C10-O12-H20 180° | 8.37 |

### N#Cc1ccc(C/N=C\C(=O)O)cc1

| conformer | shape | ΔE (kJ/mol) |
| --- | --- | --- |
| 1 | C5-C6-C7-N8 -21°; C6-C7-N8-C9 -173°; N8-C9-C10-O11 -5°; C9-C10-O12-H20 180° | 0.00 |
| 2 | C5-C6-C7-N8 -109°; C6-C7-N8-C9 103°; N8-C9-C10-O11 -20°; C9-C10-O12-H20 179° | 0.29 |
| 3 | C5-C6-C7-N8 -66°; C6-C7-N8-C9 -101°; N8-C9-C10-O11 16°; C9-C10-O12-H20 -179° | 0.31 |